Geometry and vibrations, computed (gas phase, Å, at the energy minimum):

N[C@H]1CCN(C2CC2)C1, C7H14N2:

23
C7H14N2
H 2.0400 -0.2165 -1.1294
H 1.2481 -1.6045 0.7638
C -0.5757 0.5324 1.9048
H -0.5213 -1.0841 -2.6187
C -0.5345 -1.0123 1.8660
H -2.2740 0.6996 0.8140
H -1.9839 2.0020 1.7392
C 0.1941 -1.3576 0.5613
H 0.1579 1.9046 0.3484
H 1.4142 0.8891 1.0988
H -0.2172 0.9215 2.8566
C 0.9782 -0.0956 -1.3480
H -0.0198 -1.4265 2.7303
H 1.4074 1.3165 -3.0090
H 1.1833 -1.1875 -3.2715
H -0.2479 -2.1904 0.0177
H -1.5545 -1.3907 1.8736
C 0.6129 0.8163 -2.4772
C 0.3639 0.9172 0.7604
N -1.9523 0.9898 1.7310
N 0.1027 -0.1270 -0.2213
H -0.2995 1.3804 -2.3568
C 0.4779 -0.6769 -2.6341

Harmonic vibrations (cm^-1): 64, 107, 116, 178, 284, 298, 362, 417, 443, 477, 576, 700, 782, 829, 838, 848, 867, 907, 919, 950, 973, 1012, 1019, 1047, 1060, 1072, 1079, 1134, 1137, 1172, 1190, 1202, 1212, 1238, 1245, 1268, 1296, 1306, 1327, 1348, 1390, 1416, 1424, 1460, 1499, 1502, 1513, 1526, 1659, 2916, 2938, 3054, 3074, 3083, 3089, 3095, 3127, 3148, 3153, 3237, 3249, 3477, 3564
Zero-point energy: 550 kJ/mol
Entropy at 298.15 K (vibrations below 60 cm^-1 counted as 60): 386.3 J/(mol K)
Rotational constants (GHz): 3.308, 1.064, 0.938

Fc1ccc([C@@H]2CC[C@@H](C(F)F)CC2)cc1, C13H15F3:

31
C13H15F3
F 2.5984 -0.8487 5.1171
C 2.0570 -0.5536 3.9230
C 0.6535 -0.6808 -0.9346
C -1.4401 -0.1059 -2.2042
F -3.3573 0.4032 -3.4787
H -1.6535 -0.3194 0.5619
H -1.6019 1.2147 -3.9345
H -2.8500 1.0861 -1.0856
H 0.2442 -1.6406 -0.6059
C -1.7706 0.9589 -1.1614
H 3.2458 1.2043 3.6924
C 1.0871 -1.3921 3.4037
H 0.7806 -2.2653 3.9597
H 0.5382 0.5982 -2.6583
H -1.9228 -1.0478 -1.9233
C -1.1816 0.5976 0.1972
H -0.2251 -1.7343 1.7584
C 0.0681 -0.3224 -2.2955
C 1.9147 0.8690 2.0189
C 0.3319 0.3850 0.1160
H 0.7797 1.3266 -0.2209
F -1.7495 -0.6938 -4.4672
C 0.5326 -1.0804 2.1687
C 2.4856 0.5757 3.2539
H -1.3559 1.9182 -1.4896
H 2.2405 1.7514 1.4839
H 0.2907 -1.1031 -3.0218
C -2.0032 0.2768 -3.5465
H 1.7342 -0.8088 -1.0104
H -1.4051 1.3782 0.9257
C 0.9340 0.0532 1.4577

Harmonic vibrations (cm^-1): 31, 42, 61, 81, 148, 151, 197, 218, 232, 272, 373, 395, 397, 420, 423, 441, 469, 479, 529, 546, 586, 600, 645, 736, 781, 803, 829, 829, 848, 874, 915, 923, 953, 975, 982, 987, 1034, 1046, 1079, 1080, 1103, 1109, 1124, 1144, 1176, 1177, 1181, 1225, 1247, 1259, 1266, 1279, 1309, 1321, 1324, 1326, 1339, 1359, 1377, 1383, 1394, 1402, 1403, 1447, 1452, 1487, 1493, 1497, 1509, 1552, 1643, 1659, 3006, 3012, 3012, 3026, 3030, 3035, 3076, 3080, 3084, 3096, 3098, 3178, 3183, 3216, 3216
Zero-point energy: 674 kJ/mol
Entropy at 298.15 K (vibrations below 60 cm^-1 counted as 60): 493.8 J/(mol K)
Rotational constants (GHz): 1.917, 0.179, 0.177

Cc1ccc(C=C=CB(O)O)cc1, C10H11BO2:

24
C10H11BO2
O -3.5597 -1.6727 -0.8962
H -5.0396 -1.4037 -2.7586
C 0.6912 -0.5566 0.0172
H -0.4574 1.0065 -0.9066
H 1.9685 -1.8583 1.1447
C 1.6395 -0.8374 0.9988
C 0.2795 0.7698 -0.1501
H -1.4456 -1.1811 -3.6778
C 0.8039 1.7750 0.6452
C 2.3296 2.6017 2.4730
B -3.1940 -1.4641 -2.1930
H 2.8415 2.2029 3.3463
H 1.5480 3.2790 2.8149
H 2.8954 -0.0644 2.5531
H -2.8020 -1.7487 -0.3119
H 0.4688 2.7946 0.5038
C 2.1630 0.1774 1.7940
C 0.1452 -1.6526 -0.7982
H 0.5209 -2.6502 -0.5969
C -1.7000 -1.3667 -2.6394
O -4.1615 -1.3311 -3.1386
C 1.7560 1.4978 1.6311
H 3.0489 3.1915 1.9037
C -0.7401 -1.5086 -1.7586

Harmonic vibrations (cm^-1): 24, 32, 41, 50, 93, 131, 190, 260, 323, 337, 374, 398, 413, 429, 489, 536, 551, 595, 618, 646, 651, 720, 767, 769, 804, 839, 849, 851, 904, 963, 987, 1008, 1026, 1039, 1045, 1064, 1076, 1132, 1200, 1218, 1222, 1244, 1309, 1339, 1368, 1404, 1418, 1445, 1468, 1495, 1503, 1555, 1621, 1662, 1983, 3038, 3104, 3128, 3144, 3146, 3168, 3169, 3185, 3187, 3842, 3858
Zero-point energy: 499 kJ/mol
Entropy at 298.15 K (vibrations below 60 cm^-1 counted as 60): 476.5 J/(mol K)
Rotational constants (GHz): 2.129, 0.307, 0.290

O=C(N[C@H]1CCCCO1)[C@@H]1CCCCN1, C11H20N2O2:

35
C11H20N2O2
C 0.3699 3.9653 -0.5730
H 2.2636 2.0440 0.1650
H -2.6788 -2.9575 2.5365
N 0.3678 -0.5721 0.0390
H -0.6198 3.2332 -2.3404
C -0.4325 -4.0378 0.1586
C -1.7134 -3.0231 2.0357
O -0.1330 -2.7444 -0.3484
H -2.0771 -1.2947 0.7882
H -1.1656 -0.9273 2.2606
C 0.3569 3.6338 -2.0603
H 0.3072 2.8977 1.3185
C 1.0454 0.4024 0.6810
H 1.8998 0.7042 -1.8128
H 1.3874 2.3122 -3.4224
H 0.3810 -4.3621 0.8199
H 2.4109 3.0339 -2.1745
H -1.9354 -5.0547 1.2996
C 1.4208 2.5965 -2.3714
H -0.9829 -3.3336 2.7882
O 1.4158 0.3160 1.8424
H -2.5557 -3.8111 0.2146
C -0.0117 -1.7945 0.6902
C 0.2192 2.6938 0.2518
H -0.7662 2.2549 0.0726
C 1.2787 1.6622 -0.1360
C -1.3090 -1.6656 1.4716
H -0.4549 -4.6960 -0.7066
N 1.1979 1.3931 -1.5696
C -1.7502 -4.0519 0.9116
H 0.0381 -0.3888 -0.8965
H -0.4248 4.6701 -0.3274
H 0.7996 -2.0769 1.3712
H 0.5333 4.5289 -2.6580
H 1.3174 4.4497 -0.3195

Harmonic vibrations (cm^-1): 21, 36, 59, 72, 115, 176, 208, 226, 244, 247, 328, 347, 360, 393, 448, 451, 467, 496, 524, 537, 576, 589, 707, 760, 822, 835, 841, 857, 869, 877, 891, 919, 948, 955, 956, 993, 1005, 1062, 1069, 1076, 1093, 1094, 1139, 1148, 1157, 1164, 1175, 1198, 1205, 1239, 1241, 1257, 1283, 1290, 1299, 1317, 1329, 1352, 1357, 1366, 1368, 1378, 1383, 1388, 1389, 1412, 1415, 1426, 1479, 1482, 1488, 1490, 1494, 1499, 1500, 1512, 1514, 1554, 1736, 2950, 2980, 2988, 3010, 3024, 3028, 3033, 3038, 3039, 3040, 3083, 3086, 3087, 3092, 3093, 3103, 3103, 3114, 3506, 3592
Zero-point energy: 825 kJ/mol
Entropy at 298.15 K (vibrations below 60 cm^-1 counted as 60): 494.8 J/(mol K)
Rotational constants (GHz): 1.408, 0.269, 0.255